Isomers, computed (gas phase, 298.15 K):

C7H17ClOSSi (±0.9 kJ/mol):

isomer	relative enthalpy (kJ/mol)
C[S@](=O)CC[C@H](Cl)[Si](C)(C)C	2
C[S@](=O)CC[C@@H](Cl)[Si](C)(C)C	0

C5H11ClN2 (±1.5 kJ/mol):

isomer	relative enthalpy (kJ/mol)
NC[C@H]1CCN(Cl)C1	101
CN(C)C/C=N/CCl	93
NC1CCN(Cl)CC1	72
NN1CCC(Cl)CC1	55
Cl[C@H]1CCCNCN1	0

C5H7FO2S (±1.7 kJ/mol):

isomer	relative enthalpy (kJ/mol)
C#CC[C@H](F)S(C)(=O)=O	202
CS(=O)(=O)C=C=CCF	199
FCOC(=S)C[C@H]1CO1	157
C[S@](=O)/C=C/C(=O)CF	149
O=C(C[C@H]1CO1)SCF	119
C=C[C@H](S)OC(=O)CF	54
COC(=O)C(=S)CCF	51
COC(=O)CC(=S)CF	35
C=C[C@H](F)OC(=O)CS	25
CC(=O)OC(=S)CCF	15
CS[C@H](O)/C=C/C(=O)F	9
CC(=O)CC(=O)SCF	0

C4H5N3O (±0.8 kJ/mol):

isomer	relative enthalpy (kJ/mol)
O/N=C/c1ccn[nH]1	5
O/N=C\c1ccn[nH]1	0

C17H24N2O3 (±1.3 kJ/mol):

isomer	relative enthalpy (kJ/mol)
OCO/N=C\[C@H]1CC[C@H]2CC[C@@H]([C@H](O)c3cccnc3)C[C@H]21	8
OCO/N=C/[C@H]1CC[C@H]2CC[C@H]([C@H](O)c3cccnc3)C[C@@H]21	3
OCO/N=C/[C@H]1CC[C@H]2CC[C@H]([C@@H](O)c3cccnc3)C[C@@H]21	2
OCO/N=C/[C@H]1CC[C@H]2CC[C@@H]([C@@H](O)c3cccnc3)C[C@@H]21	0

C8H18N2S (±0.9 kJ/mol):

isomer	relative enthalpy (kJ/mol)
CS[C@H]1NC[C@H](C(C)(C)C)N1	1
CS[C@H]1NC[C@@H](C(C)(C)C)N1	0

C15H20O2 (±1.1 kJ/mol):

isomer	relative enthalpy (kJ/mol)
O=C(O)C[C@@H]1CC[C@H](Cc2ccccc2)CC1	7
O=C(O)C[C@@H]1CC[C@@H](Cc2ccccc2)CC1	0

C13H19F2N5O2 (±4 kJ/mol):

isomer	relative enthalpy (kJ/mol)
F[C@H]1N[C@](F)(OC[C@@H]2CC[C@@H]3NC[C@@H]3C2)[C@H]1Cc1nnno1	180
CO[C@H]1N[C@H](C(=O)C(F)(F)c2nnn[nH]2)C[C@@H]2CCCC[C@H]21	0